Conformers (calculated, isolated molecules, atoms numbered as in the SMILES, hydrogens last, machine-learned potential, ±0.4 kJ/mol)

**C=C[C@H](S/C=C/Cl)c1ccc(F)cc1**

| conformer | shape | ΔE (kJ/mol) |
| --- | --- | --- |
| 1 | C1-C2-C3-S4 -112°; C2-C3-S4-C5 61°; C3-S4-C5-C6 133°; C2-C3-C8-C9 -122° | 0.0 |
| 2 | C1-C2-C3-S4 -109°; C2-C3-S4-C5 -173°; C3-S4-C5-C6 -133°; C2-C3-C8-C9 -116° | 1.9 |
| 3 | C1-C2-C3-S4 -112°; C2-C3-S4-C5 62°; C3-S4-C5-C6 -132°; C2-C3-C8-C9 -120° | 2.3 |
| 4 | C1-C2-C3-S4 -1°; C2-C3-S4-C5 -75°; C3-S4-C5-C6 137°; C2-C3-C8-C9 28° | 4.0 |
| 5 | C1-C2-C3-S4 9°; C2-C3-S4-C5 66°; C3-S4-C5-C6 -145°; C2-C3-C8-C9 -141° | 4.6 |

**C=C[C@H](S/C=C\Cl)c1ccc(F)cc1**

| conformer | shape | ΔE (kJ/mol) |
| --- | --- | --- |
| 1 | C1-C2-C3-S4 -117°; C2-C3-S4-C5 58°; C3-S4-C5-C6 175°; C2-C3-C8-C9 -116° | 0.0 |
| 2 | C1-C2-C3-S4 127°; C2-C3-S4-C5 175°; C3-S4-C5-C6 -172°; C2-C3-C8-C9 73° | 1.0 |
| 3 | C1-C2-C3-S4 -110°; C2-C3-S4-C5 -175°; C3-S4-C5-C6 -180°; C2-C3-C8-C9 -111° | 2.1 |
| 4 | C1-C2-C3-S4 3°; C2-C3-S4-C5 -73°; C3-S4-C5-C6 169°; C2-C3-C8-C9 -159° | 3.2 |